Calculated enthalpies of isomers (gas phase, 298.15 K)

C5H10N2O3 (±0.2 kcal/mol)

| isomer | ΔH relative to the lowest isomer listed (kcal/mol) |
| --- | --- |
| CO/C(CC(=O)O)=N/CN | 0.0 |
| CO/C(CC(=O)O)=N\CN | 3.0 |

C11H16N2OS2 (±0.3 kcal/mol)

| isomer | ΔH relative to the lowest isomer listed (kcal/mol) |
| --- | --- |
| CC(C)(C)N1c2nocc2[C@H]2SCC[C@]21S | 0.0 |
| CC(C)(C)N1c2nocc2[C@H]2SCC[C@@]21S | 11.9 |

C19H22N2S (±0.9 kcal/mol)

| isomer | ΔH relative to the lowest isomer listed (kcal/mol) |
| --- | --- |
| CCc1cnc2cc(SC)c3cccc(C(C)(C)C)c3c2n1 | 0.0 |
| N#Cc1cc(C#N)cc(CS[C@@]23CCCC[C@H]2CCCC3)c1 | 1.6 |